# Computed geometry (isolated molecules, Å, at the energy minimum)

21
C5H11N5
H -1.021 -2.006 2.134
H -2.130 -1.553 0.833
N 0.438 -0.956 -2.820
H -0.505 -2.136 0.439
N -0.498 -0.735 -1.940
N -0.620 1.985 0.319
H 1.431 -0.712 1.062
C 1.498 -0.151 -2.539
H -0.936 2.549 -0.459
C -1.090 -1.541 1.152
N -0.619 -0.168 1.255
C -0.875 0.587 0.063
H -1.892 0.349 -0.255
H 1.729 1.355 -0.881
H 1.114 0.901 1.740
H 0.810 -0.544 2.713
H -1.136 2.257 1.144
N -0.050 0.210 -1.096
H 2.387 -0.162 -3.142
C 0.764 -0.127 1.709
C 1.201 0.600 -1.431
SMILES: CN(C)[C@@H](N)n1ccnn1

49
C19H25N3O2
H 3.739 -1.216 1.624
H -2.398 2.392 -2.520
C 4.052 -1.097 0.585
H -1.702 3.138 1.842
C -2.813 2.505 -1.515
H -0.372 2.841 -0.857
C 1.676 -0.887 -0.293
H -1.671 0.904 -1.040
C -2.311 0.262 2.888
H 3.341 -4.333 -3.285
H 0.906 1.159 3.286
C 2.963 -1.502 -0.367
H -1.933 -0.501 0.941
H -0.744 -0.171 4.106
C 2.369 -3.857 -3.207
C -0.087 1.812 1.488
H -1.079 -2.257 -3.025
N -0.880 0.137 3.154
C -1.080 3.358 -0.198
N 1.447 -4.255 -4.052
H -3.631 -0.182 1.249
C 2.170 -2.862 -2.218
H 4.158 -2.942 -1.384
H -3.882 2.701 -1.581
H -2.735 1.176 3.333
C -0.114 1.349 2.947
C 0.224 -3.664 -3.961
C 0.900 -2.256 -2.136
C 0.676 -1.263 -1.154
H -0.514 -4.015 -4.669
H -2.796 -0.583 3.376
H 1.445 -0.349 1.752
C -2.623 0.207 1.397
C -1.376 2.484 1.029
H 4.941 -1.703 0.429
H -0.632 4.304 0.101
C 1.433 0.144 0.773
O -2.269 3.671 -0.890
H 4.330 -0.050 0.450
O 0.195 0.776 0.562
H -3.466 2.097 0.880
H 0.716 2.566 1.427
C 3.187 -2.466 -1.317
H -0.300 -0.808 -1.076
N -2.569 1.290 -0.781
C -0.088 -2.690 -3.050
H 2.238 0.891 0.767
C -2.551 1.540 0.660
H -0.488 2.205 3.531
SMILES: Cc1cc2cnccc2cc1CO[C@@H]1CNCC[C@@H]2NCOC[C@@H]21

49
C19H25N3O2
H 3.324 -4.135 4.640
N 3.661 -4.279 2.603
C -2.760 2.851 -3.113
C 2.178 0.095 -1.510
C -1.727 3.258 -1.102
C 1.969 -0.411 2.255
H -1.358 0.697 -2.209
C 2.668 -2.355 3.661
H -3.446 0.974 -3.449
C 3.217 -3.609 3.701
C -2.050 -1.490 -0.804
H 1.128 0.125 -1.795
H -3.554 -0.806 -2.144
C -1.114 1.448 0.503
H -1.247 2.122 1.363
H -1.611 -2.007 -1.659
C 2.878 -1.763 0.001
H -3.461 3.270 -3.831
C 2.993 -2.378 1.270
H 3.903 -4.211 0.573
H 2.334 -1.873 4.571
H 3.239 -2.296 -0.871
H -2.647 -2.229 -0.251
C 1.252 1.550 0.895
C 2.318 -0.518 -0.148
H 2.020 2.239 0.536
H -3.088 1.981 -0.076
N -3.256 1.572 -2.655
H -0.742 3.206 -1.575
C -2.330 0.904 -1.735
C 3.547 -3.671 1.444
H -1.761 2.768 -3.578
O 0.187 1.655 -0.028
C -2.993 -0.400 -1.299
H 1.612 0.117 3.132
H -0.389 -1.691 0.368
H -0.674 -0.140 1.870
H -2.347 -0.092 1.356
H -1.684 3.986 -0.293
H 2.738 -0.481 -2.244
O -2.675 3.744 -2.037
N -0.952 -0.949 -0.020
H 0.934 1.896 1.885
C -2.114 1.880 -0.567
H 2.543 1.123 -1.527
C 1.848 0.167 1.015
H -3.740 -0.160 -0.540
C -1.313 0.015 1.002
C 2.539 -1.697 2.417
SMILES: Cc1cc2cnccc2cc1CO[C@@H]1CNCC[C@H]2NCOC[C@@H]21

22
C8H11NO2
O -0.155 -0.361 -2.956
C 0.249 1.166 2.186
H -0.175 -1.572 1.005
H 1.720 0.235 0.251
H 0.719 2.646 0.788
H -1.906 0.085 0.845
O 0.200 -2.490 -2.763
H -0.991 2.482 1.142
H -2.006 -0.075 -0.905
C 0.513 0.515 3.167
C -1.320 -0.076 -0.059
C 1.055 0.265 -0.614
C -0.556 -1.402 -0.002
H 0.743 -0.039 4.043
N 0.208 -1.347 -2.332
H 1.440 -1.906 -0.775
H -0.528 1.658 -1.089
C -0.072 1.917 0.973
C 0.653 -1.170 -0.905
H 1.592 0.722 -1.442
H -1.139 -2.270 -0.302
C -0.244 1.017 -0.256
SMILES: C#CC[C@@H]1CC[C@@H]([N+](=O)[O-])C1

21
C6H8F3NO3
H -3.342 2.632 2.849
O -0.293 0.608 2.568
C -2.433 2.058 2.977
F 0.497 -2.179 -3.653
H 2.653 -0.929 -1.526
H -1.564 -0.033 -0.209
F 2.649 -2.332 -3.691
N 1.393 -0.816 0.730
C 0.531 -0.359 -0.068
C -0.687 0.490 0.173
H 1.674 -2.388 -1.307
H -1.642 2.673 3.395
C -0.956 0.886 1.601
H 1.169 -0.522 1.676
C 1.709 -1.409 -1.781
O -2.073 1.618 1.659
H -0.609 1.398 -0.425
C 1.626 -1.577 -3.275
O 0.607 -0.612 -1.400
F 1.695 -0.410 -3.917
H -2.603 1.203 3.625
SMILES: COC(=O)CC(=N)OCC(F)(F)F

18
C4H7FN4O2
N 1.695 -0.246 1.495
C -1.722 -0.783 -1.854
N 1.518 1.933 1.668
H 0.093 -0.971 -2.459
H -1.027 1.042 -0.967
H -2.042 0.063 0.113
H -2.624 -0.340 -2.270
O -0.415 -1.745 0.577
N -0.046 -0.553 -0.121
O -0.748 -0.773 -2.880
H -1.952 -1.804 -1.541
H 1.662 2.888 1.939
C 2.165 0.831 2.047
H 0.357 -2.310 0.479
C 0.679 0.273 0.740
C -1.269 0.028 -0.660
F 3.164 0.889 2.887
N 0.513 1.579 0.808
SMILES: OCCN(O)c1n[nH]c(F)n1